Conformers (computed, isolated molecules, atoms numbered as in the SMILES, hydrogens last, from a machine-learned potential, ±0.004 eV)

C=CCOC(=S)C[SiH3]:

conformer  shape                                                                     energy above the lowest (eV)
1          C1-C2-C3-O4 -125°; C2-C3-O4-C5 -178°; C3-O4-C5-S6 -1°; O4-C5-C7-Si8 -91°  0.000
2          C1-C2-C3-O4 124°; C2-C3-O4-C5 178°; C3-O4-C5-S6 -1°; O4-C5-C7-Si8 -91°    0.001
3          C1-C2-C3-O4 3°; C2-C3-O4-C5 -176°; C3-O4-C5-S6 0°; O4-C5-C7-Si8 -83°      0.011
4          C1-C2-C3-O4 116°; C2-C3-O4-C5 86°; C3-O4-C5-S6 0°; O4-C5-C7-Si8 -93°      0.016
5          C1-C2-C3-O4 2°; C2-C3-O4-C5 90°; C3-O4-C5-S6 -1°; O4-C5-C7-Si8 90°        0.033

C=CCOC(=S)Cc1ccc(C#N)cc1:

conformer  shape                                                                                   energy above the lowest (eV)
1          C1-C2-C3-O4 1°; C2-C3-O4-C5 89°; C3-O4-C5-S6 4°; O4-C5-C7-C8 75°; C5-C7-C8-C9 81°       0.000
2          C1-C2-C3-O4 -121°; C2-C3-O4-C5 -179°; C3-O4-C5-S6 2°; O4-C5-C7-C8 80°; C5-C7-C8-C9 92°  0.002
3          C1-C2-C3-O4 122°; C2-C3-O4-C5 180°; C3-O4-C5-S6 -2°; O4-C5-C7-C8 -77°; C5-C7-C8-C9 87°  0.002
4          C1-C2-C3-O4 124°; C2-C3-O4-C5 176°; C3-O4-C5-S6 2°; O4-C5-C7-C8 78°; C5-C7-C8-C9 -89°   0.002
5          C1-C2-C3-O4 -1°; C2-C3-O4-C5 178°; C3-O4-C5-S6 2°; O4-C5-C7-C8 77°; C5-C7-C8-C9 87°     0.014

C=CCOC(=S)Cc1ccc([N+](=O)[O-])cc1:

conformer  shape                                                                                     energy above the lowest (eV)
1          C1-C2-C3-O4 1°; C2-C3-O4-C5 88°; C3-O4-C5-S6 2°; O4-C5-C7-C8 77°; C5-C7-C8-C9 84°         0.000
2          C1-C2-C3-O4 -121°; C2-C3-O4-C5 -178°; C3-O4-C5-S6 2°; O4-C5-C7-C8 81°; C5-C7-C8-C9 96°    0.000
3          C1-C2-C3-O4 122°; C2-C3-O4-C5 177°; C3-O4-C5-S6 2°; O4-C5-C7-C8 79°; C5-C7-C8-C9 90°      0.000
4          C1-C2-C3-O4 -122°; C2-C3-O4-C5 -173°; C3-O4-C5-S6 -2°; O4-C5-C7-C8 -70°; C5-C7-C8-C9 93°  0.002
5          C1-C2-C3-O4 115°; C2-C3-O4-C5 83°; C3-O4-C5-S6 3°; O4-C5-C7-C8 80°; C5-C7-C8-C9 92°       0.010

C=CCOC(C)=S:

conformer  shape                                                   energy above the lowest (eV)
1          C1-C2-C3-O4 127°; C2-C3-O4-C5 -179°; C3-O4-C5-C6 -179°  0.000
2          C1-C2-C3-O4 0°; C2-C3-O4-C5 -180°; C3-O4-C5-C6 180°     0.006
3          C1-C2-C3-O4 117°; C2-C3-O4-C5 84°; C3-O4-C5-C6 179°     0.016
4          C1-C2-C3-O4 123°; C2-C3-O4-C5 -87°; C3-O4-C5-C6 177°    0.031
5          C1-C2-C3-O4 1°; C2-C3-O4-C5 89°; C3-O4-C5-C6 -179°      0.035

CC#CCC(=S)OCCc1ccccc1:

conformer  shape                                                                                          energy above the lowest (eV)
1          C3-C4-C5-S6 124°; C4-C5-O7-C8 178°; C5-O7-C8-C9 -176°; O7-C8-C9-C10 64°; C8-C9-C10-C11 -93°    0.000
2          C3-C4-C5-S6 125°; C4-C5-O7-C8 179°; C5-O7-C8-C9 -176°; O7-C8-C9-C10 66°; C8-C9-C10-C11 94°     0.003
3          C3-C4-C5-S6 108°; C4-C5-O7-C8 179°; C5-O7-C8-C9 -86°; O7-C8-C9-C10 -66°; C8-C9-C10-C11 -89°    0.019
4          C3-C4-C5-S6 112°; C4-C5-O7-C8 176°; C5-O7-C8-C9 -84°; O7-C8-C9-C10 179°; C8-C9-C10-C11 97°     0.033
5          C3-C4-C5-S6 -108°; C4-C5-O7-C8 -176°; C5-O7-C8-C9 84°; O7-C8-C9-C10 -178°; C8-C9-C10-C11 -94°  0.033

CC#CCC(=S)OCOC(F)(F)F:

conformer  shape                                                                                          energy above the lowest (eV)
1          C3-C4-C5-S6 118°; C4-C5-O7-C8 178°; C5-O7-C8-O9 -179°; O7-C8-O9-C10 91°; C8-O9-C10-F11 -176°   0.000
2          C3-C4-C5-S6 -126°; C4-C5-O7-C8 -178°; C5-O7-C8-O9 179°; O7-C8-O9-C10 -90°; C8-O9-C10-F11 176°  0.002
3          C3-C4-C5-S6 117°; C4-C5-O7-C8 -180°; C5-O7-C8-O9 79°; O7-C8-O9-C10 78°; C8-O9-C10-F11 175°     0.003
4          C3-C4-C5-S6 -116°; C4-C5-O7-C8 -179°; C5-O7-C8-O9 180°; O7-C8-O9-C10 91°; C8-O9-C10-F11 65°    0.006
5          C3-C4-C5-S6 110°; C4-C5-O7-C8 177°; C5-O7-C8-O9 -179°; O7-C8-O9-C10 -92°; C8-O9-C10-F11 -65°   0.007